Relaxed molecules: computed positions (Å); atoms in the order of the SMILES, hydrogens last

# CN(C[Si](C)(C)C)C(=O)Cc1cccs1

atom,x (Å),y (Å),z (Å)
C1,-0.675,1.247,-2.517
N2,-1.010,1.147,-1.109
C3,0.022,1.555,-0.162
Si4,1.652,0.575,-0.228
C5,2.727,1.167,-1.639
C6,1.274,-1.240,-0.409
C7,2.521,0.928,1.387
C8,-2.184,0.547,-0.789
O9,-2.927,0.076,-1.642
C10,-2.578,0.455,0.679
C11,-1.991,-0.773,1.315
C12,-2.077,-2.064,0.872
C13,-1.399,-2.984,1.717
C14,-0.805,-2.376,2.787
S15,-1.078,-0.686,2.768
H16,-0.098,0.383,-2.857
H17,-1.590,1.294,-3.097
H18,-0.082,2.148,-2.674
H19,0.229,2.623,-0.301
H20,-0.356,1.447,0.853
H21,2.294,0.943,-2.614
H22,3.706,0.685,-1.594
H23,2.889,2.245,-1.583
H24,0.745,-1.624,0.463
H25,2.196,-1.811,-0.526
H26,0.648,-1.431,-1.284
H27,3.494,0.435,1.424
H28,1.930,0.570,2.230
H29,2.687,1.998,1.520
H30,-2.305,1.348,1.237
H31,-3.665,0.383,0.678
H32,-2.604,-2.331,-0.033
H33,-1.354,-4.048,1.540
H34,-0.237,-2.828,3.582

# COC(=O)C[C@H](CC=O)B(O)O

atom,x (Å),y (Å),z (Å)
C1,0.580,3.226,0.910
O2,0.753,2.163,-0.037
C3,1.117,0.994,0.503
O4,1.389,0.847,1.670
C5,1.086,-0.116,-0.510
C6,-0.315,-0.771,-0.568
C7,-0.746,-1.291,0.802
C8,-1.409,-0.265,1.680
O9,-1.788,0.818,1.305
B10,-0.323,-1.884,-1.691
O11,-0.528,-3.184,-1.346
O12,-0.120,-1.607,-3.014
H13,0.321,4.099,0.322
H14,-0.222,2.973,1.599
H15,1.500,3.392,1.463
H16,1.360,0.287,-1.485
H17,1.828,-0.855,-0.212
H18,-1.023,0.013,-0.862
H19,-1.464,-2.111,0.704
H20,0.097,-1.711,1.357
H21,-1.570,-0.578,2.726
H22,-0.506,-3.764,-2.111
H23,-0.014,-0.675,-3.201

C6 [C@H]: H18, C7, B10 anticlockwise seen from C5

# N#C[C@@H]1[C@@H]2C=CC=C[C@H]12

atom,x (Å),y (Å),z (Å)
N1,2.733,-0.517,0.784
C2,1.947,0.266,0.455
C3,0.971,1.235,0.045
C4,-0.472,1.094,0.498
C5,-0.884,-0.080,1.277
C6,-0.798,-1.324,0.773
C7,-0.443,-1.554,-0.615
C8,-0.186,-0.531,-1.450
C9,-0.097,0.852,-0.964
H10,1.348,2.244,-0.026
H11,-0.942,2.035,0.746
H12,-1.267,0.086,2.274
H13,-1.076,-2.171,1.383
H14,-0.467,-2.565,-0.996
H15,-0.042,-0.704,-2.507
H16,-0.322,1.634,-1.675